Relaxed molecules: computed positions (Å); atoms in the order of the SMILES, hydrogens last

**CC(=O)CCOC(=O)/C=C\Br**

atom x y z
C1 0.116 0.686 -3.561
C2 0.384 1.305 -2.215
O3 1.019 2.330 -2.090
C4 -0.180 0.574 -1.018
C5 0.243 1.220 0.283
O6 -0.400 0.587 1.404
C7 0.126 -0.595 1.776
O8 1.058 -1.122 1.223
C9 -0.614 -1.115 2.944
C10 -0.427 -2.294 3.538
Br11 0.813 -3.606 3.063
H12 0.588 -0.295 -3.610
H13 0.512 1.321 -4.347
H14 -0.954 0.537 -3.702
H15 0.148 -0.466 -1.052
H16 -1.270 0.564 -1.102
H17 -0.073 2.256 0.327
H18 1.321 1.169 0.408
H19 -1.386 -0.472 3.342
H20 -1.027 -2.584 4.387

Angles: C1–C2–O3 122°, C1–C2–C4 116°, O3–C2–C4 122°, C2–C4–C5 112°, C4–C5–O6 111°, C5–O6–C7 115°, O6–C7–O8 124°, O6–C7–C9 109°, O8–C7–C9 127°, C7–C9–C10 126°, C9–C10–Br11 127°

**C=C[C@@H](O)[C@H](O)Cc1ccc(N)cc1**

atom x y z
C1 2.127 3.596 -1.130
C2 1.901 2.421 -0.547
C3 0.660 1.595 -0.742
O4 -0.341 2.269 -1.473
C5 1.029 0.281 -1.442
O6 1.434 0.570 -2.777
C7 -0.136 -0.693 -1.545
C8 -0.631 -1.140 -0.198
C9 -1.713 -0.513 0.416
C10 -2.150 -0.897 1.677
C11 -1.510 -1.929 2.364
N12 -1.910 -2.282 3.657
C13 -0.423 -2.561 1.758
C14 0.004 -2.168 0.497
H15 1.376 4.055 -1.759
H16 3.048 4.134 -0.963
H17 2.653 1.984 0.103
H18 0.235 1.358 0.236
H19 -0.122 2.144 -2.404
H20 1.847 -0.193 -0.888
H21 2.185 1.171 -2.732
H22 -0.939 -0.211 -2.102
H23 0.205 -1.548 -2.131
H24 -2.219 0.295 -0.099
H25 -2.991 -0.392 2.135
H26 -2.874 -2.077 3.857
H27 -1.682 -3.229 3.912
H28 0.087 -3.363 2.278
H29 0.844 -2.680 0.042

Angles: C1–C2–C3 125°, C2–C3–O4 113°, C2–C3–C5 109°, O4–C3–C5 110°, C3–C5–O6 109°, C3–C5–C7 113°, O6–C5–C7 106°, C5–C7–C8 112°, C7–C8–C9 121°, C7–C8–C14 121°, C9–C8–C14 118°, C8–C9–C10 121°, C9–C10–C11 120°, C10–C11–N12 121°, C10–C11–C13 119°, N12–C11–C13 121°, C11–C13–C14 120°, C8–C14–C13 121°

**O=C1N[C@@H](C2CC2)[C@@H]1C1CC1**

atom x y z
O1 -0.319 2.973 0.798
C2 -0.445 1.818 0.482
N3 -1.413 0.890 0.732
C4 -0.737 -0.219 0.047
C5 -1.500 -0.842 -1.076
C6 -2.373 -2.033 -0.795
C7 -1.085 -2.205 -1.550
C8 0.385 0.795 -0.319
C9 1.769 0.508 0.182
C10 2.083 0.636 1.646
C11 2.639 1.633 0.666
H12 -2.268 0.944 1.261
H13 -0.387 -0.988 0.742
H14 -1.852 -0.145 -1.826
H15 -2.407 -2.395 0.222
H16 -3.298 -2.126 -1.343
H17 -0.263 -2.680 -1.035
H18 -1.141 -2.412 -2.607
H19 0.386 1.033 -1.383
H20 2.274 -0.293 -0.342
H21 2.759 -0.084 2.082
H22 1.297 0.980 2.304
H23 3.692 1.587 0.438
H24 2.201 2.620 0.675

Angles: O1–C2–N3 133°, O1–C2–C8 136°, N3–C2–C8 91°, C2–N3–C4 96°, N3–C4–C5 116°, N3–C4–C8 87°, C5–C4–C8 118°, C4–C5–C6 119°, C4–C5–C7 118°, C6–C5–C7 60°, C5–C6–C7 60°, C5–C7–C6 60°, C2–C8–C4 86°, C2–C8–C9 117°, C4–C8–C9 118°, C8–C9–C10 120°, C8–C9–C11 120°, C10–C9–C11 60°, C9–C10–C11 60°, C9–C11–C10 60°

**C=C(CCO)C1CC1**

atom x y z
C1 -0.489 -1.469 -1.157
C2 -0.646 -0.487 -0.263
C3 -0.883 -0.794 1.192
C4 0.379 -0.568 2.020
O5 1.439 -1.410 1.607
C6 -0.535 0.955 -0.603
C7 0.055 1.437 -1.893
C8 0.820 1.626 -0.616
H9 -0.312 -1.267 -2.204
H10 -0.561 -2.506 -0.854
H11 -1.199 -1.831 1.308
H12 -1.675 -0.151 1.583
H13 0.677 0.483 1.965
H14 0.187 -0.810 3.064
H15 1.457 -1.396 0.645
H16 -1.332 1.563 -0.195
H17 0.428 0.703 -2.590
H18 -0.392 2.307 -2.349
H19 1.681 0.993 -0.456
H20 0.900 2.621 -0.203

Angles: C1–C2–C3 121°, C1–C2–C6 123°, C3–C2–C6 116°, C2–C3–C4 111°, C3–C4–O5 112°, C2–C6–C7 123°, C2–C6–C8 120°, C7–C6–C8 60°, C6–C7–C8 61°, C6–C8–C7 60°